# Vibrations (calculated, isolated molecules, harmonic)

## C[C@H]1C[C@H]2SCNC[C@H]2C[C@H](S(=O)(=O)C2CCC2)[C@@H]1CO, C15H27NO3S2

Frequencies (harmonic, cm-1): 24, 44, 52, 81, 87, 114, 123, 132, 135, 166, 188, 207, 224, 248, 250, 260, 266, 272, 288, 304, 335, 347, 366, 386, 403, 419, 449, 481, 493, 523, 552, 578, 588, 624, 630, 685, 707, 729, 749, 783, 787, 809, 838, 860, 880, 902, 916, 924, 933, 940, 942, 950, 967, 973, 986, 1014, 1021, 1030, 1055, 1061, 1088, 1100, 1106, 1121, 1126, 1154, 1160, 1169, 1173, 1190, 1202, 1211, 1214, 1231, 1245, 1247, 1254, 1261, 1268, 1270, 1277, 1284, 1299, 1303, 1312, 1315, 1329, 1335, 1342, 1350, 1359, 1376, 1386, 1394, 1403, 1409, 1412, 1422, 1423, 1436, 1475, 1481, 1482, 1492, 1499, 1502, 1503, 1507, 1508, 1516, 1518, 2943, 2958, 3013, 3017, 3021, 3028, 3039, 3050, 3054, 3059, 3064, 3070, 3074, 3076, 3081, 3085, 3096, 3104, 3110, 3110, 3115, 3117, 3131, 3141, 3156, 3529, 3768
Zero-point energy: 11.439 eV
Entropy at 298.15 K (vibrations below 60 cm^-1 counted as 60): 617.2 J/(mol K)
Rotational constants (GHz): 0.323, 0.235, 0.177

## C[C@H]1C[C@H]2SCNC[C@H]2C[C@@H](S(=O)(=O)C2CCC2)[C@@H]1CO, C15H27NO3S2

Frequencies (harmonic, cm-1): 24, 42, 44, 60, 90, 96, 111, 124, 142, 155, 171, 191, 209, 220, 244, 252, 264, 271, 282, 301, 325, 346, 379, 393, 401, 407, 434, 457, 472, 499, 520, 558, 573, 599, 622, 684, 689, 722, 728, 781, 798, 803, 834, 859, 878, 891, 895, 925, 934, 941, 945, 962, 964, 981, 987, 1024, 1027, 1050, 1063, 1076, 1083, 1094, 1103, 1117, 1133, 1141, 1149, 1152, 1171, 1179, 1192, 1201, 1214, 1218, 1235, 1238, 1246, 1254, 1267, 1271, 1282, 1283, 1286, 1297, 1303, 1312, 1316, 1332, 1335, 1344, 1352, 1361, 1367, 1381, 1390, 1400, 1406, 1413, 1420, 1444, 1472, 1481, 1488, 1490, 1493, 1499, 1501, 1513, 1515, 1522, 1555, 3012, 3014, 3016, 3025, 3029, 3032, 3043, 3051, 3052, 3054, 3067, 3073, 3074, 3076, 3082, 3085, 3090, 3104, 3106, 3116, 3125, 3130, 3132, 3142, 3154, 3516, 3862
Zero-point energy: 11.419 eV
Entropy at 298.15 K (vibrations below 60 cm^-1 counted as 60): 628.2 J/(mol K)
Rotational constants (GHz): 0.313, 0.228, 0.172

## C[C@H]1C[C@@H]2SCNC[C@H]2C[C@H](S(=O)(=O)C2CCC2)[C@@H]1CO, C15H27NO3S2

Frequencies (harmonic, cm-1): 28, 45, 55, 77, 83, 103, 118, 126, 131, 165, 179, 197, 206, 244, 253, 263, 267, 285, 294, 310, 337, 346, 367, 376, 400, 416, 445, 457, 493, 520, 544, 552, 588, 616, 638, 692, 717, 730, 743, 777, 785, 796, 814, 854, 874, 882, 904, 916, 932, 936, 943, 963, 966, 975, 1006, 1027, 1027, 1052, 1054, 1064, 1082, 1102, 1108, 1119, 1131, 1152, 1156, 1171, 1173, 1184, 1201, 1207, 1213, 1228, 1243, 1244, 1252, 1265, 1270, 1276, 1280, 1285, 1302, 1304, 1308, 1314, 1329, 1332, 1342, 1354, 1363, 1370, 1388, 1394, 1400, 1408, 1412, 1419, 1424, 1434, 1471, 1480, 1486, 1491, 1497, 1502, 1505, 1508, 1510, 1515, 1517, 3000, 3006, 3010, 3022, 3026, 3029, 3044, 3049, 3049, 3057, 3067, 3070, 3073, 3079, 3080, 3087, 3091, 3095, 3102, 3109, 3114, 3124, 3130, 3142, 3158, 3521, 3772
Zero-point energy: 11.436 eV
Entropy at 298.15 K (vibrations below 60 cm^-1 counted as 60): 622.3 J/(mol K)
Rotational constants (GHz): 0.419, 0.172, 0.153